Relaxed molecules: calculated positions (Å); atoms in the order of the SMILES, hydrogens last

atom  x (Å)   y (Å)   z (Å)
C1    -0.936  -1.844  2.253
N2    0.150   -2.144  1.328
C3    0.712   -1.193  0.701
C4    1.799   -1.610  -0.276
C5    2.996   -0.775  -0.178
N6    3.923   -0.089  -0.088
C7    0.403   0.279   0.780
C8    0.055   0.867   -0.578
C9    -1.222  0.373   -1.296
C10   -1.444  1.822   -1.784
C11   -0.525  2.297   -0.637
H12   -1.319  -2.779  2.649
H13   -1.757  -1.316  1.763
H14   -0.589  -1.235  3.089
H15   1.423   -1.537  -1.299
H16   2.053   -2.648  -0.081
H17   -0.422  0.453   1.468
H18   1.279   0.795   1.183
H19   0.910   0.801   -1.256
H20   -1.127  -0.415  -2.040
H21   -1.981  0.084   -0.567
H22   -0.978  1.985   -2.755
H23   -2.462  2.199   -1.810
H24   0.162   3.118   -0.829
H25   -1.101  2.514   0.263

Bonds of each atom but hydrogen, with their lengths:
C1: N2 1.458, H12 1.085, H13 1.092, H14 1.091
N2: C1 1.458, C3 1.270
C3: N2 1.270, C4 1.520, C7 1.506
C4: C3 1.520, C5 1.463, H15 1.092, H16 1.086
C5: C4 1.463, N6 1.157
N6: C5 1.157
C7: C3 1.506, C8 1.520, H17 1.088, H18 1.094
C8: C7 1.520, C9 1.546, C11 1.544, H19 1.093
C9: C8 1.546, C10 1.545, H20 1.088, H21 1.091
C10: C9 1.545, C11 1.545, H22 1.089, H23 1.086
C11: C8 1.544, C10 1.545, H24 1.088, H25 1.090

Double bond: N2=C3
Triple bond: C5#N6

N2=C3 E: C1 and C4 on opposite sides

SMILES: C/N=C(/CC#N)CC1CCC1


atom  x (Å)   y (Å)   z (Å)
C1    -0.049  3.379   -0.942
C2    0.084   2.764   0.232
C3    -0.919  1.795   0.785
C4    -0.355  0.414   0.906
C5    -0.396  -0.497  1.938
C6    0.296   -1.661  1.513
C7    0.742   -1.429  0.230
S8    1.676   -2.423  -0.851
C9    0.360   -3.285  -1.748
N10   0.333   -0.163  -0.123
H11   0.705   4.059   -1.312
H12   -0.926  3.225   -1.557
H13   0.972   2.930   0.831
H14   -1.806  1.791   0.145
H15   -1.240  2.108   1.778
H16   -0.875  -0.337  2.889
H17   0.460   -2.567  2.069
H18   0.852   -3.951  -2.454
H19   -0.263  -2.581  -2.291
H20   -0.243  -3.868  -1.058
H21   0.591   0.298   -0.978

Bonds of each atom but hydrogen, with their lengths:
C1: C2 1.332, H11 1.081, H12 1.082
C2: C1 1.332, C3 1.500, H13 1.084
C3: C2 1.500, C4 1.497, H14 1.094, H15 1.090
C4: C3 1.497, C5 1.377, N10 1.366
C5: C4 1.377, C6 1.419, H16 1.077
C6: C5 1.419, C7 1.378, H17 1.076
C7: C6 1.378, S8 1.740, N10 1.376
S8: C7 1.740, C9 1.811
C9: S8 1.811, H18 1.088, H19 1.086, H20 1.086
N10: C4 1.366, C7 1.376, H21 1.005

Double bond: C1=C2
Aromatic bonds: C4:C5, C4:N10, C5:C6, C6:C7, C7:N10

SMILES: C=CCc1ccc(SC)[nH]1


atom  x (Å)   y (Å)   z (Å)
C1    2.230   2.216   2.661
O2    1.730   0.977   2.214
C3    0.371   1.066   1.855
C4    -0.090  -0.288  1.379
C5    0.457   -0.742  0.042
C6    -0.750  -0.739  -0.545
C7    -1.240  -1.057  -1.892
O8    -2.401  -1.004  -2.217
O9    -0.246  -1.416  -2.720
C10   -0.675  -1.743  -4.045
C11   -1.495  -0.293  0.689
H12   3.273   2.071   2.925
H13   1.680   2.568   3.540
H14   2.157   2.976   1.877
H15   -0.229  1.390   2.714
H16   0.239   1.806   1.053
H17   0.017   -1.021  2.177
H18   1.455   -0.973  -0.301
H19   0.227   -2.000  -4.587
H20   -1.170  -0.891  -4.504
H21   -1.364  -2.583  -4.022
H22   -2.208  -1.008  1.093
H23   -1.969  0.687   0.617

Bonds of each atom but hydrogen, with their lengths:
C1: O2 1.409, H12 1.086, H13 1.095, H14 1.094
O2: C1 1.409, C3 1.408
C3: O2 1.408, C4 1.507, H15 1.097, H16 1.099
C4: C3 1.507, C5 1.514, C11 1.565, H17 1.089
C5: C4 1.514, C6 1.342, H18 1.080
C6: C5 1.342, C7 1.468, C11 1.509
C7: C6 1.468, O8 1.207, O9 1.343
O8: C7 1.207
O9: C7 1.343, C10 1.431
C10: O9 1.431, H19 1.083, H20 1.087, H21 1.087
C11: C4 1.565, C6 1.509, H22 1.088, H23 1.091

Double bonds: C5=C6, C7=O8

SMILES: COC[C@@H]1C=C(C(=O)OC)C1


atom  x (Å)   y (Å)   z (Å)
C1    -2.448  0.564   0.123
N2    -1.231  -0.146  0.473
C3    -1.237  -1.525  0.001
C4    -0.061  0.581   0.359
C5    1.234   -0.028  0.825
C6    2.260   -0.226  -0.298
C7    1.844   -1.235  -1.273
N8    1.498   -2.041  -2.027
N9    -0.152  1.804   -0.038
O10   1.103   2.460   0.084
H11   -2.494  1.502   0.667
H12   -3.294  -0.062  0.398
H13   -2.501  0.790   -0.946
H14   -0.344  -2.053  0.317
H15   -1.296  -1.583  -1.089
H16   -2.102  -2.028  0.429
H17   1.671   0.666   1.542
H18   1.044   -0.965  1.342
H19   2.417   0.716   -0.818
H20   3.213   -0.540  0.125
H21   0.878   3.350   -0.195

Bonds of each atom but hydrogen, with their lengths:
C1: N2 1.452, H11 1.085, H12 1.088, H13 1.094
N2: C1 1.452, C3 1.458, C4 1.382
C3: N2 1.458, H14 1.084, H15 1.093, H16 1.088
C4: N2 1.382, C5 1.505, N9 1.289
C5: C4 1.505, C6 1.534, H17 1.089, H18 1.087
C6: C5 1.534, C7 1.463, H19 1.087, H20 1.089
C7: C6 1.463, N8 1.157
N8: C7 1.157
N9: C4 1.289, O10 1.421
O10: N9 1.421, H21 0.959

Double bond: C4=N9
Triple bond: C7#N8

C4=N9 E: N2 and O10 on opposite sides

SMILES: CN(C)/C(CCC#N)=N/O